## Acidities, calculated (gas phase, 298.15 K, machine-learned potential, ±1.9 kJ/mol)

### O=C(O)C(CO)NBr

ion formed: atom, deprotonation enthalpy (kJ/mol)
O=C([O-])C(CO)NBr: O, 1351.1

### ONc1ccncc1

O[N-]c1ccncc1: N, 1449.8
[O-]Nc1ccncc1: O, 1469.1

### Sc1ncccc1Br

[S-]c1ncccc1Br: S, 1404.9

### COC1CC(N)OC1=O

CO[C-]1CC(N)OC1=O: C, 1543.0

### NC(O)([SiH3])CO

NC([O-])([SiH3])CO: O, 1470.8
NC(O)([SiH3])C[O-]: O, 1487.4
[NH-]C(O)([SiH3])CO: N, 1524.0